Computed conformers of CC(=O)N[C@@H]1CCN[C@@H]2CCC[C@]21OC(F)(F)F (isolated molecules, atoms numbered as in the SMILES, hydrogens last, ±0.1 kcal/mol):

conformer	shape	ΔE (kcal/mol)
1	C1-C2-N4-C5 -177°; C2-N4-C5-C6 -144°; C12-C13-O14-C15 75°; C13-O14-C15-F16 -160°; N4 on C5 equatorial; C10 on C9 equatorial; C12 on C13 equatorial; O14 on C13 axial	0.00
2	C1-C2-N4-C5 179°; C2-N4-C5-C6 -141°; C12-C13-O14-C15 75°; C13-O14-C15-F16 -40°; N4 on C5 equatorial; C10 on C9 equatorial; C12 on C13 equatorial; O14 on C13 axial	0.03
3	C1-C2-N4-C5 -179°; C2-N4-C5-C6 -144°; C12-C13-O14-C15 75°; C13-O14-C15-F16 -40°; N4 on C5 equatorial; C10 on C9 equatorial; C12 on C13 equatorial; O14 on C13 axial	0.17
4	C1-C2-N4-C5 -179°; C2-N4-C5-C6 -130°; C12-C13-O14-C15 167°; C13-O14-C15-F16 -63°; N4 on C5 equatorial; C10 on C9 equatorial; C12 on C13 equatorial; O14 on C13 axial	4.50
5	C1-C2-N4-C5 -175°; C2-N4-C5-C6 -135°; C12-C13-O14-C15 167°; C13-O14-C15-F16 179°; N4 on C5 equatorial; C10 on C9 equatorial; C12 on C13 equatorial; O14 on C13 axial	4.53